Distorted molecules: computed positions (Å), relaxed positions (Å), forces (meV/Å, ±9) and work on the way back, half of force times distance (meV); atoms in the order of the SMILES, hydrogens last

CC(=O)O[C@@H](Br)CC(N)=O:

18
positions, relaxed positions, forces, work
C -2.449 -1.214 -0.781 -2.582 -1.283 -0.809 -8416 -4601 3150 674
C -2.148 -0.151 0.024 -2.021 -0.228 0.090 6328 -1214 1754 506
O -2.684 0.691 0.548 -2.606 0.713 0.545 -2934 4000 1642 -73
O -0.693 -0.398 0.449 -0.701 -0.482 0.348 -4895 -7282 -6724 665
C -0.060 0.368 1.114 -0.048 0.454 1.160 -5530 9421 6844 529
Br -0.423 0.054 3.047 -0.331 0.013 3.045 64 -168 1040 5
C 1.227 0.494 0.924 1.424 0.386 0.845 12725 -5058 -1090 1570
C 1.636 0.844 -0.396 1.671 0.874 -0.573 -807 4629 -10807 1012
N 2.775 0.244 -1.179 2.752 0.330 -1.184 -2740 206 4893 28
O 0.926 1.785 -1.163 0.965 1.709 -1.102 3490 -4980 4526 395
H -2.424 -2.370 -0.267 -2.504 -2.252 -0.321 -100 3637 -895 243
H -2.204 -1.390 -1.685 -2.000 -1.324 -1.727 3194 -348 -6011 441
H -3.656 -0.913 -1.050 -3.618 -1.054 -1.027 2751 -1387 1026 162
H -0.495 1.458 1.023 -0.470 1.441 1.025 456 -1404 363 18
H 2.045 0.955 1.470 1.965 1.040 1.529 -1116 766 1421 119
H 1.841 -0.712 1.002 1.785 -0.631 0.991 -1927 2727 -40 165
H 3.364 -0.415 -0.647 3.320 -0.362 -0.737 -458 685 -1044 75
H 2.957 0.523 -2.119 3.000 0.657 -2.099 -85 370 -50 22

Sum of the work: 6557 meV. Energy above the relaxed shape: 7037 meV

C=C[C@@H](C=O)S/C=C\c1ccc(F)cc1:

26
positions, relaxed positions, forces, work
C 0.067 -4.215 -0.274 0.101 -4.220 -0.331 -3478 972 -2770 17
C 0.352 -3.010 -0.807 0.435 -3.105 -0.977 -1572 -2685 -2983 316
C 1.623 -2.520 -0.879 1.688 -2.351 -0.693 7578 2715 7803 1201
C 2.673 -2.048 -1.875 2.540 -2.066 -1.906 -17899 -4387 -5736 1319
O 2.049 -2.110 -3.019 2.130 -2.116 -3.039 3828 1089 2274 129
S 1.278 -0.659 0.347 1.394 -0.716 0.084 189 -618 -3094 435
C 0.484 0.060 -1.141 0.466 0.051 -1.188 -2200 2103 635 -5
C -0.471 1.124 -0.995 -0.380 1.085 -1.043 1622 -3997 -5889 293
C -0.846 1.865 0.153 -0.752 1.808 0.173 -341 -876 -3288 -24
C -2.069 2.443 0.175 -2.003 2.437 0.214 2560 1865 5540 187
C -2.268 3.164 1.409 -2.433 3.121 1.340 -23725 878 -19874 2624
C -1.498 3.181 2.199 -1.587 3.185 2.434 10819 4877 22646 2189
F -1.901 3.832 3.556 -1.992 3.847 3.529 441 -854 -2375 6
C -0.345 2.656 2.330 -0.335 2.600 2.430 6640 -2334 2122 205
C 0.015 2.049 1.150 0.079 1.915 1.294 7064 -2400 5960 816
H 0.453 -4.655 0.520 0.734 -4.637 0.441 2797 -1488 3336 248
H -0.812 -4.820 -0.574 -0.817 -4.743 -0.557 228 1073 -100 40
H -0.130 -2.711 -1.695 -0.205 -2.705 -1.751 -1731 229 -671 84
H 2.207 -2.902 0.106 2.297 -2.865 0.054 -779 339 -2099 26
H 3.532 -1.860 -1.682 3.571 -1.745 -1.680 10726 2562 2262 359
H 0.614 -0.396 -2.202 0.620 -0.362 -2.178 18 660 2209 38
H -1.025 1.238 -2.141 -0.876 1.412 -1.949 1332 270 3633 471
H -2.662 2.327 -0.592 -2.649 2.379 -0.651 -3429 -216 -3512 76
H -3.465 3.684 1.629 -3.400 3.601 1.380 3954 -1531 -717 281
H 0.203 2.659 3.389 0.302 2.694 3.296 -1013 26 -2940 87
H 1.219 1.420 1.511 1.072 1.493 1.279 -3627 1728 -2373 605

Sum of the work: 12024 meV. Energy above the relaxed shape: 11965 meV